**Bond strengths, computed (isolated molecules, 298.15 K, some bonds left out, ±2 kJ/mol)**

CN(C)CC=C=CCCO:

bond: radicals formed | bond dissociation enthalpy (kJ/mol)
C-N: C[N]C + [CH2]C=C=CCCO | 291.1
C-C: [CH2]N(C)C + [CH]=C=CCCO | 308.8
C-C: [CH2]C=C=CCN(C)C + [CH2]O | 325.2
C-N: [CH3] + C[N]CC=C=CCCO | 329.4
C-C: [CH]=C=CCN(C)C + [CH2]CO | 348.5
C-H: CN(C)[CH]C=C=CCCO + [H] | 348.6
C-H: CN(C)CC=C=[C]CCO + [H] | 365.1
C-H: CN(C)CC=C=C[CH]CO + [H] | 378.7
C-H: CN(C)C[C]=C=CCCO + [H] | 379.1
C-H: CN(C)CC=C=CC[CH]O + [H] | 391.7
C-H: [CH2]N(C)CC=C=CCCO + [H] | 392.2
C-O: [CH2]CC=C=CCN(C)C + [OH] | 409.8
O-H: CN(C)CC=C=CCC[O] + [H] | 453.4

COC(=O)C=C=CCO:

C-C: [CH]=C=CC(=O)OC + [CH2]O | 316.4
C-H: COC(=O)C=C=C[CH]O + [H] | 335.7
C-O: [CH2]C=C=CC(=O)OC + [OH] | 341.2
C-C: CO[C]=O + [CH]=C=CCO | 350.5
C-H: COC(=O)C=C=[C]CO + [H] | 369.9
C-H: COC(=O)[C]=C=CCO + [H] | 389.0
C-H: [CH2]OC(=O)C=C=CCO + [H] | 415.2
C-O: C[O] + O=[C]C=C=CCO | 417.5
O-H: COC(=O)C=C=CC[O] + [H] | 443.9

COC(=O)C=C=CCS(C)=O:

C-S: [CH2]C=C=CC(=O)OC + C[S]=O | 179.6
C-S: COC(=O)C=C=CC[S]=O + [CH3] | 235.9
C-C: [CH]=C=CC(=O)OC + [CH2]S(C)=O | 334.9
C-C: CO[C]=O + [CH]=C=CCS(C)=O | 349.5
C-H: COC(=O)C=C=[C]CS(C)=O + [H] | 362.8
C-H: COC(=O)C=C=C[CH]S(C)=O + [H] | 370.9
C-H: COC(=O)[C]=C=CCS(C)=O + [H] | 388.0
C-H: [CH2]OC(=O)C=C=CCS(C)=O + [H] | 415.6
C-O: C[O] + CS(=O)CC=C=C[C]=O | 419.9
C-H: [CH2]S(=O)CC=C=CC(=O)OC + [H] | 426.1